# Reaction enthalpies from bond strengths (calculated, gas phase, 298.15 K, bond dissociation enthalpies in kcal/mol, ±0.5 kcal/mol)

C=CC=CN(C)C + ClCl (chlorine) -> C=CCl (vinyl chloride) + CN(C)C=CCl: ΔH -13.9 kcal/mol
  broken: C-C in C=CC=CN(C)C 117.5, Cl-Cl in ClCl (chlorine) 57.8
  formed: C-Cl in C=CCl (vinyl chloride) 94.6, C-Cl in CN(C)C=CCl 94.6